Bonds broken and formed (computed, isolated molecules, 298.15 K, bond dissociation enthalpies in kJ/mol, ±2 kJ/mol)

O=CC(C=CO)c1ccc(Cl)cc1 + [H][H] -> OC=CCc1ccc(Cl)cc1 + C=O: ΔH 3 kJ/mol
  broken: C-C in O=CC(C=CO)c1ccc(Cl)cc1 258, H-H in [H][H] 435
  formed: C-H in OC=CCc1ccc(Cl)cc1 322, C-H in C=O 368

O=CC(C=C[N+](=O)[O-])CCl + C -> CC=O + O=[N+]([O-])C=CCCCl: ΔH 2 kJ/mol
  broken: C-C in O=CC(C=C[N+](=O)[O-])CCl 274, C-H in C 438
  formed: C-C in CC=O 353, C-H in O=[N+]([O-])C=CCCCl 357

O=CC(C=Cc1ccc(Cl)cc1)CC(=O)O + CCl -> CC=Cc1ccc(Cl)cc1 + O=CC(Cl)CC(=O)O: ΔH 1 kJ/mol
  broken: C-C in O=CC(C=Cc1ccc(Cl)cc1)CC(=O)O 385, C-Cl in CCl 350
  formed: C-C in CC=Cc1ccc(Cl)cc1 425, C-Cl in O=CC(Cl)CC(=O)O 309

O=CC(C=Cc1cccs1)CCl + CCl -> CC(C=Cc1cccs1)CCl + O=CCl: ΔH -32 kJ/mol
  broken: C-C in O=CC(C=Cc1cccs1)CCl 259, C-Cl in CCl 350
  formed: C-C in CC(C=Cc1cccs1)CCl 294, C-Cl in O=CCl 347

O=CC(F)C=Cc1cccs1 + CCl -> CF + O=CC(Cl)C=Cc1cccs1: ΔH 9 kJ/mol
  broken: F-C in O=CC(F)C=Cc1cccs1 361, C-Cl in CCl 350
  formed: F-C in CF 461, C-Cl in O=CC(Cl)C=Cc1cccs1 241